Conformers (calculated, gas phase, atoms numbered as in the SMILES, hydrogens last, ±0.1 kcal/mol)

C=C/C=C(\c1ccc(F)cc1)C1CC1:

conformer	shape	ΔE (kcal/mol)
1	C1-C2-C3-C4 178°; C3-C4-C5-C6 -58°; C3-C4-C12-C13 23°	0.00
2	C1-C2-C3-C4 18°; C3-C4-C5-C6 -99°; C3-C4-C12-C13 148°	2.66
3	C1-C2-C3-C4 38°; C3-C4-C5-C6 53°; C3-C4-C12-C13 17°	3.22
4	C1-C2-C3-C4 -34°; C3-C4-C5-C6 118°; C3-C4-C12-C13 98°	3.96

COCc1n[nH]nc1/C(=C\Cl)N(C)C:

conformer	shape	ΔE (kcal/mol)
1	C1-O2-C3-C4 172°; O2-C3-C4-N5 117°; N7-C8-C9-C10 116°; C8-C9-N12-C13 -44°	0.00
2	C1-O2-C3-C4 -66°; O2-C3-C4-N5 125°; N7-C8-C9-C10 -65°; C8-C9-N12-C13 170°	0.35
3	C1-O2-C3-C4 72°; O2-C3-C4-N5 -92°; N7-C8-C9-C10 -54°; C8-C9-N12-C13 172°	0.44
4	C1-O2-C3-C4 -65°; O2-C3-C4-N5 130°; N7-C8-C9-C10 102°; C8-C9-N12-C13 -173°	1.18
5	C1-O2-C3-C4 177°; O2-C3-C4-N5 107°; N7-C8-C9-C10 94°; C8-C9-N12-C13 38°	1.74

CN(C)c1c(S)cccc1[N+](=O)[O-]:

conformer	shape	ΔE (kcal/mol)
1	C1-N2-C4-C5 -84°; C4-C5-S6-H20 -14°; C9-C10-N11-O12 127°	0.00
2	C1-N2-C4-C5 84°; C4-C5-S6-H20 -26°; C9-C10-N11-O12 64°	5.07

C[C@@H]1CCCO[C@H]1C(=O)Oc1cccc(Br)c1:

conformer	shape	ΔE (kcal/mol)
1	O6-C7-C8-O9 49°; C7-C8-O10-C11 -176°; C8-O10-C11-C12 -69°; C1 on C2 equatorial; C8 on C7 equatorial	0.00
2	O6-C7-C8-O9 -135°; C7-C8-O10-C11 180°; C8-O10-C11-C12 -130°; C1 on C2 equatorial; C8 on C7 equatorial	0.01
3	O6-C7-C8-O9 101°; C7-C8-O10-C11 176°; C8-O10-C11-C12 74°; C1 on C2 equatorial; C8 on C7 equatorial	0.21
4	O6-C7-C8-O9 8°; C7-C8-O10-C11 180°; C8-O10-C11-C12 117°; C1 on C2 axial; C8 on C7 axial	0.89
5	O6-C7-C8-O9 151°; C7-C8-O10-C11 -178°; C8-O10-C11-C12 -72°; C1 on C2 axial; C8 on C7 axial	1.15